# Computed conformers (gas phase, atoms numbered as in the SMILES, hydrogens last, ±0.4 kJ/mol)

## C=C[C@@H]1CC[C@H](F)[C@@H](S(=O)(=O)C2CCCCC2)C1

conformer: shape, energy above the lowest (kJ/mol)
- 1: C1-C2-C3-C4 138°; C6-C8-S9-O10 180°; C8-S9-C12-C13 -58°; C2 on C3 axial; F7 on C6 equatorial; S9 on C8 equatorial; S9 on C12 equatorial, 0.00
- 2: C1-C2-C3-C4 -12°; C6-C8-S9-O10 179°; C8-S9-C12-C13 -57°; C2 on C3 axial; F7 on C6 equatorial; S9 on C8 equatorial; S9 on C12 equatorial, 1.83
- 3: C1-C2-C3-C4 4°; C6-C8-S9-O10 51°; C8-S9-C12-C13 180°; C2 on C3 equatorial; F7 on C6 axial; S9 on C8 axial; S9 on C12 equatorial, 9.28
- 4: C1-C2-C3-C4 139°; C6-C8-S9-O10 15°; C8-S9-C12-C13 -65°; C2 on C3 axial; F7 on C6 equatorial; S9 on C8 equatorial; S9 on C12 equatorial, 15.20

## C=C[C@@H]1CC[C@H](F)[C@H](S(=O)(=O)C2CCCCC2)C1

- 1: C1-C2-C3-C4 -119°; C6-C8-S9-O10 156°; C8-S9-C12-C13 -163°; C2 on C3 equatorial; F7 on C6 axial; S9 on C8 equatorial; S9 on C12 equatorial, 0.00
- 2: C1-C2-C3-C4 124°; C6-C8-S9-O10 -176°; C8-S9-C12-C13 -62°, 17.31
- 3: C1-C2-C3-C4 4°; C6-C8-S9-O10 -176°; C8-S9-C12-C13 -61°, 17.38
- 4: C1-C2-C3-C4 -121°; C6-C8-S9-O10 172°; C8-S9-C12-C13 -78°, 19.18
- 5: C1-C2-C3-C4 -115°; C6-C8-S9-O10 -53°; C8-S9-C12-C13 174°, 20.07

## C=C[C@@H]1CC[C@@H](F)[C@@]2(Oc3cn(CC)cc3C)C[C@@H]2C1

- 1: C1-C2-C3-C4 -118°; C6-C8-O9-C10 83°; C8-O9-C10-C11 2°; C11-N12-C13-C14 79°, 0.00
- 2: C1-C2-C3-C4 -117°; C6-C8-O9-C10 82°; C8-O9-C10-C11 6°; C11-N12-C13-C14 -73°, 0.03
- 3: C1-C2-C3-C4 9°; C6-C8-O9-C10 82°; C8-O9-C10-C11 4°; C11-N12-C13-C14 -80°, 2.87
- 4: C1-C2-C3-C4 10°; C6-C8-O9-C10 82°; C8-O9-C10-C11 4°; C11-N12-C13-C14 76°, 2.90
- 5: C1-C2-C3-C4 -107°; C6-C8-O9-C10 85°; C8-O9-C10-C11 4°; C11-N12-C13-C14 -82°, 3.47

## C=C[C@@H]1CC[C@@H](F)[C@@]2(Oc3cn(CC)cc3C)C[C@H]2C1

- 1: C1-C2-C3-C4 -10°; C6-C8-O9-C10 78°; C8-O9-C10-C11 6°; C11-N12-C13-C14 81°, 0.00
- 2: C1-C2-C3-C4 -10°; C6-C8-O9-C10 79°; C8-O9-C10-C11 1°; C11-N12-C13-C14 71°, 3.23
- 3: C1-C2-C3-C4 -118°; C6-C8-O9-C10 -77°; C8-O9-C10-C11 -12°; C11-N12-C13-C14 77°, 5.63
- 4: C1-C2-C3-C4 -116°; C6-C8-O9-C10 82°; C8-O9-C10-C11 -88°; C11-N12-C13-C14 82°, 6.57